Computed conformers (isolated molecules, atoms numbered as in the SMILES, hydrogens last, ±0.4 kJ/mol)

CC(=O)[C@]12CCO[C@@H]1N(CO)CC2

conformer	shape	relative energy (kJ/mol)
1	C1-C2-C4-C5 -175°; C8-N9-C10-O11 59°; N9-C10-O11-H24 -85°	0.0
2	C1-C2-C4-C5 49°; C8-N9-C10-O11 58°; N9-C10-O11-H24 84°	0.5
3	C1-C2-C4-C5 49°; C8-N9-C10-O11 60°; N9-C10-O11-H24 -170°	1.7
4	C1-C2-C4-C5 -173°; C8-N9-C10-O11 -175°; N9-C10-O11-H24 60°	2.4
5	C1-C2-C4-C5 116°; C8-N9-C10-O11 -73°; N9-C10-O11-H24 49°; hydrogen bond O11-H···O7 2.26 Å	8.7

CC(=O)[C@]12CCOC[C@H](C(F)F)[C@@H]1O2

conformer	shape	relative energy (kJ/mol)
1	C1-C2-C4-C5 -144°; C8-C9-C10-F11 -178°	0.0
2	C1-C2-C4-C5 -144°; C8-C9-C10-F11 -47°	6.2
3	C1-C2-C4-C5 -143°; C8-C9-C10-F11 -173°	8.8
4	C1-C2-C4-C5 -150°; C8-C9-C10-F11 178°	10.2
5	C1-C2-C4-C5 17°; C8-C9-C10-F11 -31°	19.3

CC(=O)[C@]12CCOC[C@@H](C(F)F)[C@@H]1O2

conformer	shape	relative energy (kJ/mol)
1	C1-C2-C4-C5 -159°; C8-C9-C10-F11 178°	0.0
2	C1-C2-C4-C5 -8°; C8-C9-C10-F11 60°	16.0
3	C1-C2-C4-C5 -75°; C8-C9-C10-F11 60°	23.1
4	C1-C2-C4-C5 -76°; C8-C9-C10-F11 -177°	27.4